# Geometry and vibrations (calculated, isolated molecules, Å, at the energy minimum)

## CO[C@@](O)(CC=O)c1ccc(C(F)(F)F)cc1, C11H11F3O3

Harmonic vibrations (cm^-1): 2, 39, 53, 81, 92, 94, 120, 139, 175, 204, 232, 262, 265, 311, 374, 402, 409, 416, 450, 486, 503, 556, 587, 599, 620, 642, 674, 698, 731, 761, 794, 856, 865, 869, 917, 954, 986, 1001, 1012, 1039, 1090, 1094, 1115, 1134, 1177, 1181, 1189, 1202, 1207, 1224, 1238, 1269, 1331, 1337, 1358, 1359, 1425, 1436, 1444, 1463, 1478, 1499, 1523, 1556, 1631, 1669, 1767, 2961, 3034, 3048, 3110, 3112, 3155, 3189, 3207, 3210, 3227, 3677
Zero-point energy: 548 kJ/mol
Entropy at 298.15 K (vibrations below 60 cm^-1 counted as 60): 537.2 J/(mol K)
Rotational constants (GHz): 1.242, 0.201, 0.197

28
C11H11F3O3
C 0.7684 1.1652 0.6339
C 0.0353 0.0927 0.1398
F 4.2789 2.2487 -1.2461
C 2.2862 0.9919 -1.2226
H -3.1943 1.0550 0.0090
H 1.8672 -0.5635 -2.6425
H -2.2134 0.0663 2.3950
C 1.5564 -0.0821 -1.7264
C 0.4351 -0.5275 -1.0445
H -1.9320 -3.4365 2.5359
F 4.2097 0.4779 -2.4723
F 3.1031 2.2283 -3.0480
H -3.5557 -0.0615 -1.3276
H 0.4519 1.6461 1.5465
C -1.9325 -2.3426 2.4038
O -1.5635 0.5045 1.8257
H -2.0213 0.8349 -1.3073
H -0.1458 -1.3517 -1.4353
C 3.4733 1.4881 -1.9920
C -2.7722 0.3369 -0.6911
C 1.8936 1.6183 -0.0485
C -0.8239 -1.7819 1.5514
H 0.0480 -1.6464 2.1972
O -2.7730 -1.6721 2.9604
O -2.2173 -0.7780 -0.0058
C -1.1723 -0.4497 0.8856
H 2.4624 2.4525 0.3344
H -0.5521 -2.5138 0.7914

## CN(/C=C\P(C)C)Cc1ccc(Cl)cc1, C12H17ClNP

Harmonic vibrations (cm^-1): 31, 46, 58, 69, 100, 108, 121, 162, 191, 204, 222, 227, 233, 256, 279, 307, 318, 342, 414, 425, 459, 483, 510, 638, 660, 680, 698, 702, 712, 721, 722, 815, 820, 831, 840, 887, 888, 932, 955, 967, 967, 980, 1006, 1034, 1093, 1120, 1124, 1154, 1196, 1200, 1214, 1232, 1300, 1310, 1322, 1324, 1347, 1380, 1412, 1428, 1440, 1464, 1465, 1469, 1474, 1480, 1487, 1493, 1529, 1534, 1623, 1646, 1660, 3000, 3018, 3021, 3040, 3072, 3087, 3106, 3107, 3109, 3122, 3127, 3134, 3156, 3177, 3195, 3211, 3213
Zero-point energy: 693 kJ/mol
Entropy at 298.15 K (vibrations below 60 cm^-1 counted as 60): 550.0 J/(mol K)
Rotational constants (GHz): 0.655, 0.315, 0.245

32
C12H17ClNP
H 1.9839 2.2869 -0.8659
C -1.1489 -2.0060 -0.5769
H -1.4423 0.3605 1.6591
H -2.9831 -2.9199 0.0858
C -2.5117 -2.0355 -0.3165
C -2.6853 0.2546 -1.0652
H -1.0354 -0.2664 3.2616
C 1.6521 1.3143 -0.5201
H 1.1420 -1.4614 -2.2716
C -3.2706 -0.8985 -0.5660
H -3.2894 1.1321 -1.2417
C 1.4166 1.1864 0.8067
C 1.9476 0.1033 3.2810
Cl -4.9711 -0.9195 -0.2348
H 0.6982 1.0111 -3.3965
H 2.2508 0.1715 -3.5024
H 2.9929 -0.0845 3.0410
H 1.4473 -1.4023 -0.5410
H 1.6560 -0.5648 4.0914
C -0.5367 -0.8619 -1.0880
H -0.5483 -2.8800 -0.3596
H 1.8419 1.1363 3.6181
C -1.3170 0.2653 -1.3208
P 0.9071 -0.2364 1.8039
H -0.6086 1.4050 2.8315
C 1.6720 0.8828 -2.9128
H 2.1924 1.8368 -2.9270
H 1.5918 2.1017 1.3662
H -0.8564 1.1741 -1.6820
C -0.6976 0.3846 2.4545
C 0.9539 -0.8846 -1.3638
N 1.5559 0.4142 -1.5483

## COCCNC(=O)[C@@H](N)C(F)F, C6H12F2N2O2

Harmonic vibrations (cm^-1): 6, 39, 56, 84, 98, 115, 165, 222, 230, 264, 275, 294, 315, 333, 400, 501, 531, 550, 597, 684, 736, 793, 840, 888, 916, 930, 996, 1064, 1086, 1127, 1132, 1146, 1165, 1178, 1190, 1228, 1235, 1261, 1266, 1300, 1323, 1392, 1396, 1404, 1421, 1430, 1482, 1487, 1501, 1511, 1525, 1577, 1671, 1740, 2987, 3000, 3029, 3057, 3066, 3078, 3134, 3144, 3160, 3509, 3600, 3604
Zero-point energy: 517 kJ/mol
Entropy at 298.15 K (vibrations below 60 cm^-1 counted as 60): 484.8 J/(mol K)
Rotational constants (GHz): 1.628, 0.424, 0.389

24
C6H12F2N2O2
F -1.8369 -3.0972 2.5864
C 1.5002 1.3774 -1.1014
H -1.6622 -1.7800 -0.1234
H 0.2891 2.7456 0.0038
H 1.6174 -0.0887 -3.2544
O 0.5715 1.3260 -2.1619
C 1.1746 0.9053 -3.3642
H 2.2845 2.1133 -1.3142
N -0.2688 0.7965 0.4710
H -3.0377 -1.5234 0.7044
H -1.0271 0.6226 -0.1692
C -0.2051 0.0219 1.5651
C -0.8066 -2.2705 2.2596
H -2.0113 -0.5542 2.4890
H -0.1609 -2.1417 3.1217
N -2.1315 -1.1297 0.4952
C -1.3623 -0.9677 1.7155
H 1.4298 1.8194 0.9963
H 1.9730 0.3979 -0.9645
F -0.1002 -2.8981 1.2774
C 0.7497 1.7684 0.1489
H 0.3985 0.8709 -4.1225
H 1.9553 1.6040 -3.6785
O 0.6669 0.0818 2.4199